**Calculated electron affinities of radicals (isolated molecules, 298.15 K, machine-learned potential, ±0.5 kcal/mol)**

radical: anion | electron affinity (kcal/mol)
- [NH]C=CC=CC=CCl: [NH-]C=CC=CC=CCl | 42.8